**Dissociation curves (computed, isolated molecules, molecules kept rigid in the shapes that they have in contact, zero with the same shapes far apart, ±0.4 kJ/mol)**

COCCCCl and C=C, O···C:

distance (Å)	interaction energy (kJ/mol)
3.03	-2.9
3.23	-8.6
3.43	-9.9
3.63	-9.3
3.83	-8.0
4.13	-5.9
4.43	-4.2
4.93	-2.4
5.43	-1.3
6.43	-0.5
7.43	-0.2
9.43	0.0

COC[SiH2]C and O=c1cc[nH]c(=O)[nH]1, O···H:

distance (Å)	interaction energy (kJ/mol)
1.43	-14.2
1.63	-38.8
1.83	-44.1
2.03	-41.4
2.23	-35.8
2.53	-27.2
2.83	-20.1
3.33	-12.3
3.83	-7.8
4.83	-3.6
5.83	-1.9
7.83	-0.8

O=CCN=C=S and C#C, C···C:

distance (Å)	interaction energy (kJ/mol)
2.77	-11.6
2.97	-17.8
3.17	-19.3
3.37	-18.3
3.57	-16.4
3.87	-13.1
4.17	-10.1
4.67	-6.4
5.17	-4.0
6.17	-1.6
7.17	-0.7
9.17	-0.2

C=CBCN and CF, B···F:

distance (Å)	interaction energy (kJ/mol)
2.10	-8.2
2.30	-15.4
2.50	-17.1
2.70	-16.3
2.90	-14.3
3.20	-11.0
3.50	-8.2
4.00	-4.9
4.50	-2.9
5.50	-1.1
6.50	-0.4
8.50	-0.1

CC(C)(N)C#N and Nc1ccccc1, N···N:

distance (Å)	interaction energy (kJ/mol)
2.75	-20.3
2.95	-33.7
3.15	-36.8
3.35	-35.1
3.55	-31.4
3.85	-25.1
4.15	-19.5
4.65	-12.6
5.15	-8.1
6.15	-3.6
7.15	-1.8
9.15	-0.6

[SiH3]C1CC1 and FC(F)F, C···C:

distance (Å)	interaction energy (kJ/mol)
3.10	-2.5
3.30	-7.5
3.50	-8.6
3.70	-8.0
3.90	-6.8
4.20	-5.0
4.50	-3.5
5.00	-1.9
5.50	-1.1
6.50	-0.3
7.50	-0.2
9.50	0.0